Electron affinities of radicals (calculated, gas phase, 298.15 K, from a machine-learned potential, ±2 kJ/mol)

radical: anion | electron affinity (kJ/mol)
- [O]C1CCC(C2CC2)C1: [O-]C1CCC(C2CC2)C1 | 190
- [O]CCC1CCC(S)C1: [O-]CCC1CCC(S)C1 | 197
- [O]C1CCC(F)C1: [O-]C1CCC(F)C1 | 204
- OCC1CCC([S])C1: OCC1CCC([S-])C1 | 217
- OCCC1CCC([S])C1: OCCC1CCC([S-])C1 | 220